Calculated enthalpies of homolysis (isolated molecules, 298.15 K, some bonds left out, from a machine-learned potential, ±1.9 kJ/mol)

C=CC(CC#CC)N=O

| bond | radicals formed | enthalpy of homolysis (kJ/mol) |
| --- | --- | --- |
| C-N | C=C[CH]CC#CC + [N]=O | 109 |
| C-C | C=C[CH]N=O + [CH2]C#CC | 181 |
| C-H | C=C[C](CC#CC)N=O + hydrogen atom, [H] | 271 |
| C-C | vinyl radical, [CH]=C + CC#CC[CH]N=O | 293 |
| C-H | C=CC([CH]C#CC)N=O + hydrogen atom, [H] | 367 |
| C-H | [CH2]C#CCC(C=C)N=O + hydrogen atom, [H] | 382 |
| C-H | C=[C]C(CC#CC)N=O + hydrogen atom, [H] | 449 |
| C-H | [CH]=CC(CC#CC)N=O + hydrogen atom, [H] | 467 |
| C-C | [C]#CCC(C=C)N=O + methyl radical, [CH3] | 528 |

C=CC(CN(C)C)N=O

| bond | radicals formed | enthalpy of homolysis (kJ/mol) |
| --- | --- | --- |
| C-N | C=C[CH]CN(C)C + [N]=O | 106 |
| C-C | C=C[CH]N=O + [CH2]N(C)C | 195 |
| C-H | C=C[C](CN(C)C)N=O + hydrogen atom, [H] | 273 |
| C-C | vinyl radical, [CH]=C + CN(C)C[CH]N=O | 295 |
| C-N | C=CC(C[N]C)N=O + methyl radical, [CH3] | 328 |
| C-H | [CH2]N(C)CC(C=C)N=O + hydrogen atom, [H] | 392 |
| C-H | C=[C]C(CN(C)C)N=O + hydrogen atom, [H] | 449 |
| C-H | [CH]=CC(CN(C)C)N=O + hydrogen atom, [H] | 466 |

C=CCCC(Br)N=O

| bond | radicals formed | enthalpy of homolysis (kJ/mol) |
| --- | --- | --- |
| C-N | C=CCC[CH]Br + [N]=O | 156 |
| C-Br | C=CCC[CH]N=O + bromine atom, [Br] | 166 |
| C-C | [CH2]CC=C + O=N[CH]Br | 260 |
| C-H | C=CCC[C](Br)N=O + hydrogen atom, [H] | 301 |
| C-C | allyl radical, [CH2]C=C + [CH2]C(Br)N=O | 308 |
| C-H | C=C[CH]CC(Br)N=O + hydrogen atom, [H] | 359 |
| C-H | C=CC[CH]C(Br)N=O + hydrogen atom, [H] | 407 |
| C-C | vinyl radical, [CH]=C + [CH2]CC(Br)N=O | 423 |
| C-H | C=[C]CCC(Br)N=O + hydrogen atom, [H] | 452 |
| C-H | [CH]=CCCC(Br)N=O + hydrogen atom, [H] | 468 |

C=CCCCN=O

| bond | radicals formed | enthalpy of homolysis (kJ/mol) |
| --- | --- | --- |
| C-N | [CH2]CCC=C + [N]=O | 168 |
| C-C | [CH2]CC=C + [CH2]N=O | 252 |
| C-H | C=CCC[CH]N=O + hydrogen atom, [H] | 293 |
| C-C | allyl radical, [CH2]C=C + [CH2]CN=O | 308 |
| C-H | C=C[CH]CCN=O + hydrogen atom, [H] | 359 |
| C-H | C=CC[CH]CN=O + hydrogen atom, [H] | 408 |
| C-C | vinyl radical, [CH]=C + [CH2]CCN=O | 420 |
| C-H | C=[C]CCCN=O + hydrogen atom, [H] | 451 |
| C-H | [CH]=CCCCN=O + hydrogen atom, [H] | 466 |

CC#CC(C)N=O

| bond | radicals formed | enthalpy of homolysis (kJ/mol) |
| --- | --- | --- |
| C-N | CC#C[CH]C + [N]=O | 114 |
| C-C | CC#C[CH]N=O + methyl radical, [CH3] | 242 |
| C-H | CC#C[C](C)N=O + hydrogen atom, [H] | 275 |
| C-H | [CH2]C#CC(C)N=O + hydrogen atom, [H] | 381 |
| C-C | [C]#CC + C[CH]N=O | 383 |
| C-C | methyl radical, [CH3] + [C]#CC(C)N=O | 530 |

CC#CCCN=O

| bond | radicals formed | enthalpy of homolysis (kJ/mol) |
| --- | --- | --- |
| C-N | [CH2]CC#CC + [N]=O | 171 |
| C-C | [CH2]C#CC + [CH2]N=O | 204 |
| C-H | CC#CC[CH]N=O + hydrogen atom, [H] | 293 |
| C-H | CC#C[CH]CN=O + hydrogen atom, [H] | 370 |
| C-H | [CH2]C#CCCN=O + hydrogen atom, [H] | 381 |
| C-C | [C]#CC + [CH2]CN=O | 515 |
| C-C | methyl radical, [CH3] + [C]#CCCN=O | 526 |

CC(=O)C(C)N=O

| bond | radicals formed | enthalpy of homolysis (kJ/mol) |
| --- | --- | --- |
| C-N | C[CH]C(C)=O + [N]=O | 122 |
| C-C | acetyl radical, C[C]=O + C[CH]N=O | 209 |
| C-C | CC(=O)[CH]N=O + methyl radical, [CH3] | 236 |
| C-H | C[C](N=O)C(C)=O + hydrogen atom, [H] | 262 |
| C-C | methyl radical, [CH3] + CC([C]=O)N=O | 345 |
| C-H | [CH2]C(=O)C(C)N=O + hydrogen atom, [H] | 401 |

CC(=O)CCCN=O

| bond | radicals formed | enthalpy of homolysis (kJ/mol) |
| --- | --- | --- |
| C-N | [CH2]CCC(C)=O + [N]=O | 170 |
| C-C | [CH2]CC(C)=O + [CH2]N=O | 253 |
| C-H | CC(=O)CC[CH]N=O + hydrogen atom, [H] | 286 |
| C-C | [CH2]C(C)=O + [CH2]CN=O | 349 |
| C-C | acetyl radical, C[C]=O + [CH2]CCN=O | 353 |
| C-C | methyl radical, [CH3] + O=[C]CCCN=O | 358 |
| C-H | CC(=O)[CH]CCN=O + hydrogen atom, [H] | 386 |
| C-H | [CH2]C(=O)CCCN=O + hydrogen atom, [H] | 404 |
| C-H | CC(=O)C[CH]CN=O + hydrogen atom, [H] | 413 |